Calculated bond lengths and angles (isolated molecules, atoms numbered as in the SMILES, hydrogens last)

**O[C@@H]([C@H]1C[C@@H](CSC2CCCC2)C1)N1CC[C@@H]2COCCC[C@@H]21**

bond: length (Å)
O1-C2: 1.430
C2-C3: 1.508
C3-C4: 1.539
C4-C5: 1.548
C5-C6: 1.513
C6-S7: 1.810
S7-C8: 1.806
C8-C9: 1.533
C9-C10: 1.547
C10-C11: 1.543
C11-C12: 1.529
C5-C13: 1.551
C2-N14: 1.438
N14-C15: 1.463
C15-C16: 1.536
C16-C17: 1.542
C17-C18: 1.523
C18-O19: 1.414
O19-C20: 1.415
C20-C21: 1.526
C21-C22: 1.528
C22-C23: 1.528
C13-C3: 1.545
C23-N14: 1.464
C12-C8: 1.526
C23-C17: 1.532

angle: value (degrees)
O1-C2-C3: 106.9
O1-C2-N14: 114.6
C3-C2-N14: 111.3
C2-C3-C4: 115.2
C2-C3-C13: 117.1
C4-C3-C13: 89.0
C3-C4-C5: 89.4
C4-C5-C6: 118.5
C4-C5-C13: 88.5
C6-C5-C13: 116.4
C5-C6-S7: 115.8
C6-S7-C8: 102.5
S7-C8-C9: 109.7
S7-C8-C12: 116.6

**O[C@@H]([C@H]1C[C@@H](CSC2CCCC2)C1)N1CC[C@H]2COCCC[C@@H]21**

bond: length (Å)
O1-C2: 1.415
C2-C3: 1.517
C3-C4: 1.546
C4-C5: 1.544
C5-C6: 1.512
C6-S7: 1.810
S7-C8: 1.805
C8-C9: 1.528
C9-C10: 1.540
C10-C11: 1.550
C11-C12: 1.534
C5-C13: 1.547
C2-N14: 1.452
N14-C15: 1.479
C15-C16: 1.521
C16-C17: 1.524
C17-C18: 1.523
C18-O19: 1.415
O19-C20: 1.419
C20-C21: 1.520
C21-C22: 1.526
C22-C23: 1.525
C13-C3: 1.544
C23-N14: 1.483
C12-C8: 1.525
C23-C17: 1.534

angle: value (degrees)
O1-C2-C3: 109.3
O1-C2-N14: 108.6
C3-C2-N14: 113.6
C2-C3-C4: 121.7
C2-C3-C13: 115.5
C4-C3-C13: 87.8
C3-C4-C5: 88.8
C4-C5-C6: 119.3
C4-C5-C13: 87.8
C6-C5-C13: 117.1
C5-C6-S7: 115.7
C6-S7-C8: 102.5
S7-C8-C9: 110.0
S7-C8-C12: 116.4

**O[C@@H]([C@@H]1CC[C@@H]2CCCC[C@H]21)[C@@]12CCC[C@@H]1CCCCO2**

bond: length (Å)
O1-C2: 1.419
C2-C3: 1.531
C3-C4: 1.551
C4-C5: 1.548
C5-C6: 1.524
C6-C7: 1.517
C7-C8: 1.530
C8-C9: 1.529
C9-C10: 1.531
C10-C11: 1.518
C2-C12: 1.534
C12-C13: 1.544
C13-C14: 1.527
C14-C15: 1.528
C15-C16: 1.544
C16-C17: 1.530
C17-C18: 1.529
C18-C19: 1.523
C19-C20: 1.515
C20-O21: 1.419
C11-C3: 1.530
C16-C12: 1.560
C11-C6: 1.524
O21-C12: 1.431

angle: value (degrees)
O1-C2-C3: 111.5
O1-C2-C12: 109.9
C3-C2-C12: 115.5
C2-C3-C4: 117.0
C2-C3-C11: 112.3
C4-C3-C11: 103.6
C3-C4-C5: 106.1
C4-C5-C6: 104.6
C5-C6-C7: 118.3
C5-C6-C11: 102.3
C7-C6-C11: 111.6
C6-C7-C8: 109.6
C7-C8-C9: 111.9
C8-C9-C10: 112.0